# Conformers (calculated, isolated molecules, atoms numbered as in the SMILES, hydrogens last, from a machine-learned potential, ±0.4 kJ/mol)

## C#C[C@@H]1C[C@@H](CO)C(=O)O1

{"conformer": "1", "shape": "C4-C5-C6-O7 -179°; C5-C6-O7-H18 -55°; hydrogen bond O7-H···O9 2.11 Å", "delta_e_kj_per_mol": 0.0}
{"conformer": "2", "shape": "C4-C5-C6-O7 60°; C5-C6-O7-H18 76°", "delta_e_kj_per_mol": 0.3}
{"conformer": "3", "shape": "C4-C5-C6-O7 51°; C5-C6-O7-H18 168°", "delta_e_kj_per_mol": 8.3}
{"conformer": "4", "shape": "C4-C5-C6-O7 -64°; C5-C6-O7-H18 -177°", "delta_e_kj_per_mol": 8.5}

## C#C[C@@H]1C[C@H](CO)C(=O)O1

{"conformer": "1", "shape": "C4-C5-C6-O7 179°; C5-C6-O7-H18 56°; hydrogen bond O7-H···O9 2.11 Å", "delta_e_kj_per_mol": 0.0}
{"conformer": "2", "shape": "C4-C5-C6-O7 -60°; C5-C6-O7-H18 -75°", "delta_e_kj_per_mol": 1.5}
{"conformer": "3", "shape": "C4-C5-C6-O7 64°; C5-C6-O7-H18 177°", "delta_e_kj_per_mol": 8.4}
{"conformer": "4", "shape": "C4-C5-C6-O7 168°; C5-C6-O7-H18 -68°", "delta_e_kj_per_mol": 25.7}

## Cc1cc(C=O)cc(/C=N/O)c1

{"conformer": "1", "shape": "C3-C4-C5-O6 0°; C7-C8-C9-N10 0°; C9-N10-O11-H20 180°", "delta_e_kj_per_mol": 0.0}
{"conformer": "2", "shape": "C3-C4-C5-O6 180°; C7-C8-C9-N10 180°; C9-N10-O11-H20 -180°", "delta_e_kj_per_mol": 0.1}

## Cc1cc(C=O)cc(/C=N\O)c1

{"conformer": "1", "shape": "C3-C4-C5-O6 1°; C7-C8-C9-N10 -1°; C9-N10-O11-H20 -180°", "delta_e_kj_per_mol": 0.0}
{"conformer": "2", "shape": "C3-C4-C5-O6 -179°; C7-C8-C9-N10 -1°; C9-N10-O11-H20 -180°", "delta_e_kj_per_mol": 3.0}

## C=C(C)CC(=O)C(N)=O

{"conformer": "1", "shape": "C1-C2-C4-C5 96°; C2-C4-C5-O6 89°; C4-C5-C7-N8 171°; C5-C7-N8-H17 3°", "delta_e_kj_per_mol": 0.0}
{"conformer": "2", "shape": "C1-C2-C4-C5 111°; C2-C4-C5-O6 -3°; C4-C5-C7-N8 178°; C5-C7-N8-H17 1°", "delta_e_kj_per_mol": 1.3}
{"conformer": "3", "shape": "C1-C2-C4-C5 -56°; C2-C4-C5-O6 107°; C4-C5-C7-N8 173°; C5-C7-N8-H17 179°", "delta_e_kj_per_mol": 1.5}
{"conformer": "4", "shape": "C1-C2-C4-C5 -94°; C2-C4-C5-O6 91°; C4-C5-C7-N8 175°; C5-C7-N8-H17 178°", "delta_e_kj_per_mol": 4.4}

## CC(=O)Oc1cccnc1N

{"conformer": "1", "shape": "C1-C2-O4-C5 -178°; C2-O4-C5-C6 123°; N9-C10-N11-H18 -136°; hydrogen bond N11-H···O3 2.12 Å", "delta_e_kj_per_mol": 0.0}
{"conformer": "2", "shape": "C1-C2-O4-C5 179°; C2-O4-C5-C6 60°; N9-C10-N11-H18 155°", "delta_e_kj_per_mol": 1.8}
{"conformer": "3", "shape": "C1-C2-O4-C5 -6°; C2-O4-C5-C6 100°; N9-C10-N11-H18 152°", "delta_e_kj_per_mol": 10.9}